# Enthalpies of isomers (computed, gas phase, 298.15 K)

## C9H15NO2S (±0.01 eV)

isomer: ΔH relative to the lowest isomer listed (eV)
CN(C)[C@H]1C=C[C@@H](S(C)(=O)=O)C=C1: 0.005
CN(C)[C@H]1C=C[C@H](S(C)(=O)=O)C=C1: 0.000

## C15H15NO (±0.012 eV)

Nc1ccc([C@@H]2C[C@@H]2Oc2ccccc2)cc1: 0.046
Nc1ccc([C@@H]2C[C@H]2Oc2ccccc2)cc1: 0.000

## C9H12O (±0.009 eV)

C=CCCO/C=C\C#CC: 0.045
C=CCCO/C=C/C#CC: 0.000

## C10H23N (±0.02 eV)

CC(C)CCCCCN(C)C: 0.553
CN(C)CCCCC(C)(C)C: 0.456
CC(C)C[C@@H](CN)C(C)(C)C: 0.076
CC(C)(C)CNCC(C)(C)C: 0.000

## C8H13NO2S (±0.02 eV)

C=C[C@@H](S/C=C\C(C)C)[N+](=O)[O-]: 3.784
C=C[C@@H](NC(C)=O)S/C=C/OC: 1.120
C=C[C@@H](OC/C=C/SC)C(N)=O: 1.105
CS(=O)(=O)[C@H]1C=C[C@@H](CN)C=C1: 1.011
CS(=O)(=O)[C@@H]1CC[C@@H](CC#N)C1: 0.155
CS(=O)(=O)[C@@H]1CCCC[C@@H]1C#N: 0.057
CS(=O)(=O)[C@@H]1CCC[C@@H](C#N)C1: 0.007
CS(=O)(=O)[C@H]1CC[C@@H](C#N)CC1: 0.000

## C10H16S (±0.009 eV)

C1CC[C@@H]2[C@@H]3CC[C@@H]3[C@H]2SC1: 0.097
C1CC[C@@H]2[C@@H]3CC[C@@H]3[C@@H]2SC1: 0.000

## C9H9F2NO (±0.01 eV)

O/N=C(/CC(F)F)c1ccccc1: 0.119
O/N=C(\CC(F)F)c1ccccc1: 0.000

## C6H11NO2S (±0.02 eV)

CON1C[C@@H](SC)CC1=O: 1.953
CS[C@@H]1CC(=O)N(CO)C1: 0.000